Acidities, calculated (isolated molecules, 298.15 K, machine-learned potential, ±0.02 eV)

CCCC(=O)N(C)CC(C)(C)C:

ion formed: atom | deprotonation enthalpy (eV)
- CC[CH-]C(=O)N(C)CC(C)(C)C: C | 16.175

CCCC(=O)N(C)CC(C)=O:

- CCCC(=O)N(C)[CH-]C(C)=O: C | 15.385
- [CH2-]C(=O)CN(C)C(=O)CCC: C | 15.472
- CC[CH-]C(=O)N(C)CC(C)=O: C | 15.927

CCCC(=O)N(C)CC(F)(F)F:

- CC[CH-]C(=O)N(C)CC(F)(F)F: C | 15.931